Proton affinities, calculated (isolated molecules, 298.15 K, machine-learned potential, ±0.5 kcal/mol)

CN(C)C(=O)Cc1ccc([N+](=O)[O-])cc1

ion formed	atom	proton affinity (kcal/mol)
CN(C)C(=[OH+])Cc1ccc([N+](=O)[O-])cc1	O	216.5

Nc1cccc(NCF)c1

ion formed	atom	proton affinity (kcal/mol)
[NH3+]c1cccc(NCF)c1	N	212.8
Nc1cccc([NH2+]CF)c1	N	210.3

c1ccc(-c2cc(C3CC3)n[nH]2)cc1

ion formed	atom	proton affinity (kcal/mol)
c1ccc(-c2cc(C3CC3)[nH+][nH]2)cc1	N	226.0

C=C(C#N)COC=CO

ion formed	atom	proton affinity (kcal/mol)
C=C(C#N)COC=C[OH2+]	O	192.8
C=C(C#[NH+])COC=CO	N	192.1
C=C(C#N)C[OH+]C=CO	O	186.1

C=Cc1ccc(S)nc1

ion formed	atom	proton affinity (kcal/mol)
C=Cc1ccc(S)[nH+]c1	N	221.1
C=Cc1ccc([SH2+])nc1	S	188.6

CS(=O)(=O)c1ccnc(C(=O)O)c1

ion formed	atom	proton affinity (kcal/mol)
CS(=O)(=O)c1cc[nH+]c(C(=O)O)c1	N	211.9
CS(=O)(=O)c1ccnc(C(O)=[OH+])c1	O	197.0
CS(=O)(=[OH+])c1ccnc(C(=O)O)c1	O	186.6

COCN=CCOC(C)=O

ion formed	atom	proton affinity (kcal/mol)
COC[NH+]=CCOC(C)=O	N	223.5
C[OH+]CN=CCOC(C)=O	O	202.2

COC(=O)C(O)(C#N)CCl

ion formed	atom	proton affinity (kcal/mol)
COC(=[OH+])C(O)(C#N)CCl	O	186.9
COC(=O)C(O)(C#[NH+])CCl	N	183.8
COC(=O)C([OH2+])(C#N)CCl	O	176.2
C[OH+]C(=O)C(O)(C#N)CCl	O	167.9

COC1COC(S)C1

ion formed	atom	proton affinity (kcal/mol)
C[OH+]C1COC(S)C1	O	202.3
COC1COC([SH2+])C1	S	201.3
COC1C[OH+]C(S)C1	O	199.2

CCC[SiH2]N(C)C

ion formed	atom	proton affinity (kcal/mol)
CCC[SiH2][NH+](C)C	N	226.9